**Interaction energies of C#C[C@@H](Cl)CC and hydrogen chloride, Cl, Cl···Cl, computed (gas phase, molecules kept rigid in the shapes that they have in contact, zero with the same shapes far apart, machine-learned potential, ±0.1 kcal/mol)**

distance (Å),interaction energy (kcal/mol)
3.32,-1.9
3.52,-3.4
3.72,-3.7
3.92,-3.5
4.12,-3.2
4.42,-2.5
4.72,-1.9
5.22,-1.3
5.72,-0.8
6.72,-0.4
7.72,-0.2
9.72,-0.1